**Tautomers, computed (gas phase, 298.15 K, ±2 kJ/mol)**

tautomer A: tautomer B, ΔH (A to B) (kJ/mol), ΔG (A to B) (kJ/mol), B at equilibrium (%)
S=C(CBr)c1ccc(Cl)cc1: SC(=CBr)c1ccc(Cl)cc1, 9, 7, 6